Conformers, calculated (isolated molecules, atoms numbered as in the SMILES, hydrogens last, ±0.1 kcal/mol)

C=C[C@H](O)C[C@@H](C=C)S(C)(=O)=O:

| conformer | shape | ΔE (kcal/mol) |
| --- | --- | --- |
| 1 | C1-C2-C3-O4 -119°; C2-C3-O4-H17 53°; C2-C3-C5-C6 178°; C3-C5-C6-C7 65°; C5-C6-C7-C8 -118° | 0.00 |
| 2 | C1-C2-C3-O4 9°; C2-C3-O4-H17 58°; C2-C3-C5-C6 -179°; C3-C5-C6-C7 63°; C5-C6-C7-C8 -119° | 0.41 |
| 3 | C1-C2-C3-O4 -2°; C2-C3-O4-H17 -67°; C2-C3-C5-C6 57°; C3-C5-C6-C7 70°; C5-C6-C7-C8 -124° | 1.27 |
| 4 | C1-C2-C3-O4 3°; C2-C3-O4-H17 173°; C2-C3-C5-C6 -152°; C3-C5-C6-C7 166°; C5-C6-C7-C8 -122°; hydrogen bond O4-H···O12 1.87 Å | 1.37 |
| 5 | C1-C2-C3-O4 -121°; C2-C3-O4-H17 55°; C2-C3-C5-C6 -179°; C3-C5-C6-C7 69°; C5-C6-C7-C8 -121° | 1.94 |

C#CC[C@H](C=C)C[C@H](C=C)c1ccc(Cl)cc1:

| conformer | shape | ΔE (kcal/mol) |
| --- | --- | --- |
| 1 | C2-C3-C4-C5 -175°; C3-C4-C5-C6 119°; C3-C4-C7-C8 -174°; C4-C7-C8-C9 -175°; C7-C8-C9-C10 -128° | 0.00 |
| 2 | C2-C3-C4-C5 -63°; C3-C4-C5-C6 117°; C3-C4-C7-C8 -176°; C4-C7-C8-C9 -179°; C7-C8-C9-C10 115° | 0.95 |
| 3 | C2-C3-C4-C5 -170°; C3-C4-C5-C6 -109°; C3-C4-C7-C8 -168°; C4-C7-C8-C9 -175°; C7-C8-C9-C10 -129° | 1.46 |
| 4 | C2-C3-C4-C5 70°; C3-C4-C5-C6 119°; C3-C4-C7-C8 -53°; C4-C7-C8-C9 -66°; C7-C8-C9-C10 -15° | 1.49 |
| 5 | C2-C3-C4-C5 69°; C3-C4-C5-C6 -110°; C3-C4-C7-C8 -168°; C4-C7-C8-C9 -178°; C7-C8-C9-C10 -1° | 1.69 |

OB(O)[C@H]1C[N@]1OC(F)(F)F:

| conformer | shape | ΔE (kcal/mol) |
| --- | --- | --- |
| 1 | H12-O1-B2-O3 175°; O1-B2-O3-H13 -1°; O1-B2-C4-C5 -63°; C5-N6-O7-C8 -177°; N6-O7-C8-F9 60° | 0.00 |
| 2 | H12-O1-B2-O3 175°; O1-B2-O3-H13 -1°; O1-B2-C4-C5 -64°; C5-N6-O7-C8 154°; N6-O7-C8-F9 60° | 0.13 |
| 3 | H12-O1-B2-O3 3°; O1-B2-O3-H13 -177°; O1-B2-C4-C5 -4°; C5-N6-O7-C8 -175°; N6-O7-C8-F9 178° | 2.56 |
| 4 | H12-O1-B2-O3 4°; O1-B2-O3-H13 0°; O1-B2-C4-C5 -19°; C5-N6-O7-C8 -179°; N6-O7-C8-F9 -62° | 4.77 |

CC(C)[C@H]1O[C@H](CN2CCCN2)N[C@H]2C[C@H](F)N[C@H]21:

| conformer | shape | ΔE (kcal/mol) |
| --- | --- | --- |
| 1 | C1-C2-C4-O5 179°; O5-C6-C7-N8 -65°; C6-C7-N8-C9 -159°; hydrogen bond N12-H···O5 2.23 Å | 0.00 |
| 2 | C1-C2-C4-O5 -178°; O5-C6-C7-N8 -163°; C6-C7-N8-C9 -70° | 2.03 |
| 3 | C1-C2-C4-O5 63°; O5-C6-C7-N8 70°; C6-C7-N8-C9 170°; hydrogen bond N12-H···O5 2.28 Å | 2.39 |
| 4 | C1-C2-C4-O5 171°; O5-C6-C7-N8 168°; C6-C7-N8-C9 -165° | 2.71 |
| 5 | C1-C2-C4-O5 61°; O5-C6-C7-N8 162°; C6-C7-N8-C9 -171° | 3.64 |

CC(C)[C@H]1O[C@H](CN2CCCN2)N[C@H]2C[C@H](F)N[C@@H]21:

| conformer | shape | ΔE (kcal/mol) |
| --- | --- | --- |
| 1 | C1-C2-C4-O5 163°; O5-C6-C7-N8 179°; C6-C7-N8-C9 174°; C2 on C4 equatorial; C7 on C6 axial; C15 on C14 equatorial; N18 on C19 equatorial | 0.00 |
| 2 | C1-C2-C4-O5 -175°; O5-C6-C7-N8 -157°; C6-C7-N8-C9 -174° | 0.49 |
| 3 | C1-C2-C4-O5 -176°; O5-C6-C7-N8 -72°; C6-C7-N8-C9 81° | 0.68 |
| 4 | C1-C2-C4-O5 65°; O5-C6-C7-N8 -73°; C6-C7-N8-C9 81° | 1.43 |
| 5 | C1-C2-C4-O5 -57°; O5-C6-C7-N8 -73°; C6-C7-N8-C9 81° | 2.00 |